Computed tautomeric equilibria (gas phase, 298.15 K, from a machine-learned potential, ±2 kJ/mol):

tautomer A,tautomer B,ΔH (A to B) (kJ/mol),ΔG (A to B) (kJ/mol)
N#CC(CC(F)F)N=O,N#CC(CC(F)F)=NO,-72.5,-70.4
CC(=O)NCC(=O)CS(C)(=O)=O,C=C(O)NCC(O)=CS(C)(=O)=O,143.3,147.4
CC(=O)NCC(=O)CS(C)(=O)=O,CC(O)=NCC(=O)CS(C)(=O)=O,61.6,61.5
CC(=O)NCC(=O)CS(C)(=O)=O,CC(=O)NCC(O)=CS(C)(=O)=O,25.5,26.0
CC(=O)NCC(=O)CS(C)(=O)=O,C=C(O)NC=C(O)CS(C)(=O)=O,134.8,136.0